Distorted molecules: calculated forces (meV/Å, ±9) and positions (Å); atoms in the order of the SMILES, hydrogens last

CC#C[C@H]1NC(=O)[C@H]1C(C)(C)C

Energy above the relaxed shape: 2910 meV

atom Fx Fy Fz x y z
C1 737 3737 -6335 -3.314 0.551 2.103
C2 -18167 -7241 14099 -2.141 0.971 1.171
C3 16381 6499 -12983 -1.353 1.313 0.543
C4 -745 1021 -1456 -0.250 1.699 -0.331
N5 92 4440 2960 0.906 2.238 0.338
C6 -41 -2079 -1690 1.881 1.497 -0.158
O7 -810 168 104 3.090 1.480 -0.075
C8 2222 -811 -2239 0.723 0.664 -0.942
C9 1062 233 3583 0.712 -0.853 -0.719
C10 -2283 -200 -2132 1.979 -1.478 -1.330
C11 1715 -909 -2488 -0.559 -1.470 -1.197
C12 410 1373 -2037 0.875 -1.108 0.887
H13 425 -400 -57 -4.275 0.650 1.584
H14 -17 2682 3209 -3.346 1.209 2.847
H15 750 -5479 1946 -3.136 -0.333 2.445
H16 555 -1115 1264 -0.644 2.417 -1.151
H17 -434 -2022 -1125 1.025 3.161 0.881
H18 -550 241 1577 0.898 0.785 -2.078
H19 78 -105 488 1.915 -1.349 -2.436
H20 1349 491 810 2.847 -0.974 -1.040
H21 215 165 332 1.990 -2.558 -1.175
H22 60 -585 204 -0.613 -1.251 -2.283
H23 -2090 988 1512 -1.406 -1.012 -0.852
H24 -101 176 -56 -0.576 -2.551 -1.033
H25 -541 247 380 0.101 -0.594 1.415
H26 95 -1122 297 0.794 -2.147 1.066
H27 -365 -395 -164 1.845 -0.702 1.225

C=C[C@H](CC(=O)O)S/C=C\OC

Energy above the relaxed shape: 2777 meV

atom Fx Fy Fz x y z
C1 523 1493 -3816 -0.173 3.083 1.192
C2 -843 777 -686 -0.367 2.740 -0.094
C3 5109 -1837 3843 -0.992 1.466 -0.574
C4 -4973 5040 -4140 -1.312 0.441 0.605
C5 4124 -5459 3470 -1.854 -0.754 0.057
O6 -951 1363 -759 -1.353 -1.835 0.460
O7 -2553 5157 -1730 -2.783 -0.762 -0.777
S8 284 17 103 0.252 0.655 -1.706
C9 1543 -2701 1492 1.546 0.331 -0.581
C10 -2135 5494 -1571 2.020 -0.984 -0.304
O11 344 -4424 1388 1.561 -1.948 -1.041
C12 -5235 5894 594 1.656 -3.321 -0.198
H13 -741 -2443 2933 -0.274 2.431 1.936
H14 439 816 256 0.219 4.038 1.410
H15 -203 -461 1036 -0.133 3.436 -0.939
H16 -3854 842 -2619 -1.723 1.531 -1.229
H17 121 -213 243 -2.097 0.967 1.166
H18 4476 -1105 3084 -0.543 0.252 1.160
H19 -672 -3998 -1088 -2.984 -1.587 -1.068
H20 -356 133 -385 2.044 1.104 0.006
H21 820 -590 692 2.779 -1.078 0.423
H22 -732 -3218 -2876 1.323 -3.959 -0.872
H23 4369 -544 1454 2.548 -3.369 0.211
H24 1097 -35 -920 0.845 -3.209 0.592

C=C/C=C(\Oc1ccccc1)C(=O)N(C)C

Energy above the relaxed shape: 2120 meV

atom Fx Fy Fz x y z
C1 -698 -190 -603 -0.046 3.650 3.131
C2 -3580 5798 -3780 0.148 2.485 2.463
C3 1228 -352 3104 -0.324 2.363 1.008
C4 -1142 -559 -2775 -0.042 1.249 0.354
O5 744 200 1155 0.696 0.210 0.794
C6 2759 704 -22 0.163 -1.061 0.751
C7 -4022 -3468 0 1.136 -2.065 0.786
C8 4549 4344 289 0.630 -3.471 0.775
C9 -4650 -1425 -979 -0.664 -3.677 0.718
C10 172 1412 229 -1.610 -2.635 0.611
C11 -2225 -3569 -232 -1.171 -1.259 0.670
C12 1060 1101 2546 -0.576 1.085 -1.097
O13 -1075 97 -406 -1.683 1.485 -1.361
N14 -4664 -145 -3115 0.271 0.545 -1.970
C15 3554 -1388 -1925 -0.336 0.257 -3.274
C16 6781 1994 2629 1.585 0.356 -1.930
H17 692 -835 385 -0.633 4.486 2.678
H18 79 -15 -77 0.266 3.776 4.159
H19 2732 -4252 2131 0.650 1.752 2.848
H20 -113 156 13 -0.866 3.145 0.512
H21 1946 767 76 2.149 -1.925 0.891
H22 -23 -515 35 1.394 -4.220 0.804
H23 330 546 285 -1.067 -4.699 0.610
H24 1118 244 221 -2.694 -2.865 0.483
H25 -102 615 -60 -1.913 -0.495 0.646
H26 -243 -933 1305 -0.077 1.015 -4.093
H27 -114 1990 685 -0.002 -0.806 -3.645
H28 -3136 180 325 -1.336 0.158 -3.177
H29 108 -585 -231 1.894 -0.666 -1.786
H30 -899 -1243 -1946 2.042 0.931 -0.985
H31 -1166 -675 738 2.190 0.818 -2.784

CN(/C=C\C1CC1)C[C@H]1CO1

Energy above the relaxed shape: 629 meV

atom Fx Fy Fz x y z
C1 17 4 3 1.304 1.661 2.052
N2 8 -25 -10 0.868 1.062 0.806
C3 -51 21 -3 1.510 -0.077 0.374
C4 -42 -312 -117 1.167 -1.006 -0.542
C5 -823 -709 -844 -0.076 -1.145 -1.342
C6 -873 -1117 539 -0.062 -0.833 -2.823
C7 9328 4660 1135 -0.268 -2.317 -2.366
C8 -18 21 20 -0.387 1.499 0.254
C9 -17 -12 -24 -1.623 0.923 0.903
C10 -1 -6 -13 -1.584 -0.280 1.730
O11 4 14 12 -1.696 1.019 2.326
H12 0 -1 0 0.839 1.209 2.931
H13 3 -2 2 1.049 2.720 2.047
H14 -14 2 -1 2.387 1.569 2.134
H15 1 0 -17 2.472 -0.205 0.856
H16 27 -12 -3 1.929 -1.752 -0.726
H17 12 220 45 -1.005 -0.924 -0.837
H18 37 -301 -100 0.878 -0.503 -3.239
H19 18 225 54 -0.943 -0.384 -3.259
H20 -1832 360 40 0.722 -2.878 -2.464
H21 -5802 -3025 -726 -1.096 -2.769 -2.473
H22 2 -4 0 -0.437 2.587 0.347
H23 -1 -1 -7 -0.406 1.264 -0.810
H24 24 -3 15 -2.556 1.167 0.399
H25 -19 4 2 -0.631 -0.772 1.885
H26 11 2 2 -2.469 -0.897 1.818

CC(=O)O[C@H](CN)Cc1ccco1

Energy above the relaxed shape: 9477 meV

atom Fx Fy Fz x y z
C1 -9520 -1209 -9314 1.556 2.628 0.710
C2 12072 121 -1975 0.262 1.551 0.922
O3 -11571 3443 981 -0.784 1.875 0.957
O4 379 -2549 509 0.713 0.320 0.819
C5 -1069 -1410 -1060 -0.241 -0.760 0.892
C6 5712 -1148 3229 -0.018 -1.617 2.079
N7 -6960 -3047 -1844 0.149 -0.874 3.476
C8 -3744 1646 3260 -0.055 -1.645 -0.450
C9 3885 712 -4907 -0.496 -0.774 -1.502
C10 -25424 2826 4936 0.481 -0.335 -2.538
C11 15915 -496 -4766 -0.682 0.414 -3.501
C12 -15774 -1621 7340 -1.690 0.488 -2.906
O13 4152 1766 -1599 -1.840 -0.469 -1.680
H14 -381 624 3572 1.711 2.476 -0.554
H15 8736 -4073 5371 2.222 2.168 1.105
H16 -308 3083 1089 1.056 3.488 0.877
H17 928 492 -444 -1.308 -0.440 0.953
H18 -3382 724 -416 1.184 -2.063 2.038
H19 429 944 -417 -0.700 -2.485 2.238
H20 2807 -702 900 -0.888 -0.450 3.465
H21 2479 3205 -821 0.689 -0.119 3.323
H22 2627 -429 -577 0.875 -2.067 -0.448
H23 -394 -402 472 -0.753 -2.468 -0.421
H24 17257 -2508 -3484 1.294 -0.446 -2.719
H25 -1233 -391 240 -0.189 0.971 -4.316
H26 2383 400 -272 -2.814 0.704 -3.044

CC(=O)SCc1ccc([N+](=O)[O-])cc1

Energy above the relaxed shape: 230 meV

atom Fx Fy Fz x y z
C1 427 7 -194 -1.769 -2.149 -3.061
C2 -555 1113 -1057 -0.560 -1.836 -2.225
O3 561 -1235 1326 -0.134 -2.530 -1.366
S4 21 222 -147 0.186 -0.280 -2.640
C5 759 856 -492 1.459 -0.221 -1.358
C6 272 843 11 0.952 0.319 -0.063
C7 -445 306 307 0.838 1.699 0.151
C8 357 -715 -540 0.339 2.229 1.343
C9 521 1589 -1101 -0.003 1.328 2.363
N10 -651 -2940 867 -0.479 1.895 3.596
O11 243 1565 -436 -0.775 1.040 4.467
O12 -180 1288 623 -0.604 3.083 3.669
C13 61 -1361 -354 0.130 -0.011 2.194
C14 -454 -1822 767 0.615 -0.503 0.973
H15 -175 15 -94 -1.712 -3.202 -3.321
H16 -227 -7 147 -2.655 -1.962 -2.470
H17 -113 -137 -32 -1.786 -1.516 -3.946
H18 -676 -651 279 2.255 0.457 -1.763
H19 32 -115 51 1.863 -1.221 -1.257
H20 114 327 -261 1.101 2.364 -0.646
H21 34 -74 56 0.224 3.293 1.478
H22 114 82 41 -0.175 -0.697 2.970
H23 -40 846 233 0.680 -1.598 0.819